**Tautomeric equilibria (calculated, gas phase, 298.15 K, ±0.5 kcal/mol)**

| tautomer A | tautomer B | ΔH (A to B) (kcal/mol) | ΔG (A to B) (kcal/mol) |
| --- | --- | --- | --- |
| C=CC(=C=O)CCC(=C)O | C=CC(=C=O)CCC(C)=O | -13.1 | -13.2 |
| C=CC(=C=O)CC=C(C)O | C=CC(=C=O)CCC(C)=O | -12.0 | -11.9 |
| CCN1CC(C(C)=O)C=C1O | CCN1CC(C(C)=O)CC1=O | -27.1 | -27.6 |
| C=C(O)C1C=C(O)N(CC)C1 | CCN1CC(C(C)=O)CC1=O | -37.5 | -38.9 |
| C=C(O)C1CC(=O)N(CC)C1 | CCN1CC(C(C)=O)CC1=O | -10.9 | -11.6 |
| CCN1CC(=C(C)O)CC1=O | CCN1CC(C(C)=O)CC1=O | -9.0 | -9.2 |